Computed bond lengths and angles (isolated molecules, atoms numbered as in the SMILES, hydrogens last)

O=C(O)C[C@@H](O)CC(=O)CCO

| bond | length (Å) |
| --- | --- |
| O1=C2 | 1.205 |
| C2-O3 | 1.347 |
| C2-C4 | 1.500 |
| C4-C5 | 1.515 |
| C5-O6 | 1.416 |
| C5-C7 | 1.521 |
| C7-C8 | 1.509 |
| C8=O9 | 1.219 |
| C8-C10 | 1.508 |
| C10-C11 | 1.518 |
| C11-O12 | 1.413 |

| angle | value (degrees) |
| --- | --- |
| O1-C2-O3 | 122.4 |
| O1-C2-C4 | 126.1 |
| O3-C2-C4 | 111.5 |
| C2-C4-C5 | 113.6 |
| C4-C5-O6 | 105.7 |
| C4-C5-C7 | 112.3 |
| O6-C5-C7 | 111.1 |
| C5-C7-C8 | 112.9 |
| C7-C8-O9 | 121.6 |
| C7-C8-C10 | 117.1 |
| O9-C8-C10 | 121.3 |
| C8-C10-C11 | 112.9 |
| C10-C11-O12 | 112.0 |

O=C[C@@H](O)CC(=O)CBr

| bond | length (Å) |
| --- | --- |
| O1=C2 | 1.208 |
| C2-C3 | 1.519 |
| C3-O4 | 1.410 |
| C3-C5 | 1.522 |
| C5-C6 | 1.510 |
| C6=O7 | 1.215 |
| C6-C8 | 1.506 |
| C8-Br9 | 1.942 |

| angle | value (degrees) |
| --- | --- |
| O1-C2-C3 | 123.5 |
| C2-C3-O4 | 109.5 |
| C2-C3-C5 | 110.8 |
| O4-C3-C5 | 113.8 |
| C3-C5-C6 | 110.9 |
| C5-C6-O7 | 121.5 |
| C5-C6-C8 | 118.7 |
| O7-C6-C8 | 119.8 |
| C6-C8-Br9 | 110.0 |

O=C[C@@H](O)CC(=O)CC(F)F

| bond | length (Å) |
| --- | --- |
| O1=C2 | 1.207 |
| C2-C3 | 1.520 |
| C3-O4 | 1.409 |
| C3-C5 | 1.520 |
| C5-C6 | 1.509 |
| C6=O7 | 1.215 |
| C6-C8 | 1.508 |
| C8-C9 | 1.504 |
| C9-F10 | 1.359 |
| C9-F11 | 1.359 |

| angle | value (degrees) |
| --- | --- |
| O1-C2-C3 | 123.5 |
| C2-C3-O4 | 110.4 |
| C2-C3-C5 | 110.6 |
| O4-C3-C5 | 113.6 |
| C3-C5-C6 | 111.9 |
| C5-C6-O7 | 121.7 |
| C5-C6-C8 | 116.8 |
| O7-C6-C8 | 121.5 |
| C6-C8-C9 | 112.6 |
| C8-C9-F10 | 109.3 |
| C8-C9-F11 | 109.4 |
| F10-C9-F11 | 107.1 |

O=C[C@@H](O)CC(=O)Cc1ccc(Cl)cc1

| bond | length (Å) |
| --- | --- |
| O1=C2 | 1.208 |
| C2-C3 | 1.520 |
| C3-O4 | 1.410 |
| C3-C5 | 1.521 |
| C5-C6 | 1.513 |
| C6=O7 | 1.216 |
| C6-C8 | 1.512 |
| C8-C9 | 1.506 |
| C9:C10 | 1.396 |
| C10:C11 | 1.388 |
| C11:C12 | 1.390 |
| C12-Cl13 | 1.730 |
| C12:C14 | 1.387 |
| C14:C15 | 1.391 |
| C15:C9 | 1.392 |

| angle | value (degrees) |
| --- | --- |
| O1-C2-C3 | 123.6 |
| C2-C3-O4 | 110.0 |
| C2-C3-C5 | 110.7 |
| O4-C3-C5 | 113.8 |
| C3-C5-C6 | 111.6 |
| C5-C6-O7 | 121.1 |
| C5-C6-C8 | 117.6 |
| O7-C6-C8 | 121.3 |
| C6-C8-C9 | 112.2 |
| C8-C9-C10 | 119.9 |
| C8-C9-C15 | 121.4 |
| C10-C9-C15 | 118.7 |
| C9-C10-C11 | 121.0 |
| C10-C11-C12 | 119.1 |